Geometry and vibrations of N[C@@H](Br)C(=O)OCC=O, C4H6BrNO3, calculated (isolated molecules, Å, at the energy minimum):

Harmonic vibrations (cm^-1): 37, 48, 79, 154, 159, 226, 256, 307, 358, 397, 429, 525, 593, 688, 748, 766, 782, 908, 1051, 1060, 1111, 1117, 1196, 1243, 1289, 1307, 1360, 1417, 1453, 1474, 1650, 1794, 1806, 2954, 3092, 3159, 3176, 3541, 3650
Zero-point energy: 283.3 kJ/mol
Entropy at 298.15 K (vibrations below 60 cm^-1 counted as 60): 422.7 J/(mol K)
Rotational constants (GHz): 1.860, 0.629, 0.528

15
N[C@@H](Br)C(=O)OCC=O C4H6BrNO3
O 0.107 -1.086 -0.797
H 0.641 1.732 -3.149
C 0.302 1.263 -1.214
C 0.287 0.019 -0.361
N 0.716 0.960 -2.507
H -1.793 -0.760 1.313
O -1.331 -2.296 2.544
C 0.382 -0.828 1.798
H 1.034 -1.632 1.464
Br -1.612 1.933 -1.046
H 0.697 -0.476 2.776
C -1.042 -1.336 1.880
H 0.270 0.128 -2.868
H 0.860 2.072 -0.762
O 0.482 0.306 0.930